Calculated geometry (isolated molecules, Å, at the energy minimum):

22
C7H11N3O
H -2.41 0.90 0.25
N -2.80 -0.80 -0.62
H 2.70 -1.93 -0.52
C 2.25 3.00 0.70
H -1.38 -2.40 -0.82
H 1.28 -2.53 -1.41
H -3.65 -1.35 -0.55
H -1.90 -2.00 0.81
N 0.67 1.21 0.37
C -0.47 -0.64 -0.02
H 2.42 4.04 0.93
N 1.61 0.26 0.10
H 0.14 3.16 0.82
H 3.09 2.34 0.53
C 1.63 -2.12 -0.46
C -0.58 0.70 0.30
C 1.00 2.54 0.65
C -1.63 -1.56 -0.16
H 1.45 -2.87 0.31
C 0.92 -0.85 -0.13
O -1.66 1.46 0.52
H -2.69 -0.57 -1.61

Structure: C=Cn1nc(C)c(CN)c1O